Bond dissociation enthalpy by substituent (calculated, isolated molecules, 298.15 K, machine-learned potential, ±0.02 eV)

substituent: molecule | product | bond dissociation enthalpy (eV)
- methylthio: CSCOCS(C)(=O)=O | [CH2]SC + CS(=O)(=O)C[O] | 3.568
- carboxy: CS(=O)(=O)COCC(=O)O | CS(=O)(=O)C[O] + [CH2]C(=O)O | 3.574
- methoxycarbonyl: COC(=O)COCS(C)(=O)=O | [CH2]C(=O)OC + CS(=O)(=O)C[O] | 3.597
- carbamoyl: CS(=O)(=O)COCC(N)=O | CS(=O)(=O)C[O] + [CH2]C(N)=O | 3.701
- nitro: CS(=O)(=O)COC[N+](=O)[O-] | CS(=O)(=O)C[O] + [CH2][N+](=O)[O-] | 3.714
- acetamido: CC(=O)NCOCS(C)(=O)=O | [CH2]NC(C)=O + CS(=O)(=O)C[O] | 3.780
- bromo: CS(=O)(=O)COCBr | CS(=O)(=O)C[O] + [CH2]Br | 3.836
- methylsulfonyl: CS(=O)(=O)COCS(C)(=O)=O | [CH2]S(C)(=O)=O + CS(=O)(=O)C[O] | 3.838

- H: O=CC[N+](=O)[O-] | O=C[CH][N+](=O)[O-] + [H] | 4.073
- 2-oxopropyl: CC(=O)CC(=O)C[N+](=O)[O-] | CC(=O)CC(=O)[CH][N+](=O)[O-] + [H] | 4.115
- benzyl: O=C(Cc1ccccc1)C[N+](=O)[O-] | O=C([CH][N+](=O)[O-])Cc1ccccc1 + [H] | 4.146
- propargyl: C#CCC(=O)C[N+](=O)[O-] | C#CCC(=O)[CH][N+](=O)[O-] + [H] | 4.159
- ethynyl: C#CC(=O)C[N+](=O)[O-] | C#CC(=O)[CH][N+](=O)[O-] + [H] | 4.168
- difluoromethyl: O=C(C[N+](=O)[O-])C(F)F | O=C([CH][N+](=O)[O-])C(F)F + [H] | 4.177
- chloro: O=C(Cl)C[N+](=O)[O-] | O=C(Cl)[CH][N+](=O)[O-] + [H] | 4.281
- methoxy: COC(=O)C[N+](=O)[O-] | COC(=O)[CH][N+](=O)[O-] + [H] | 4.296